Geometry (calculated, isolated molecules, Å, at the energy minimum):

**C[P@](CC(=O)O)c1cnoc1C(=O)N[C@@H]1CNCC[C@@H](CN)C1, C14H23N4O4P**

46
C[P@](CC(=O)O)c1cnoc1C(=O)N[C@@H]1CNCC[C@@H](CN)C1 C14H23N4O4P
N 0.242 -1.082 1.237
C -2.348 -2.821 -2.668
H 1.669 3.427 -0.474
H 2.885 2.379 -1.198
N -3.699 -1.092 2.019
O -1.024 0.155 -3.323
H -2.672 -2.996 -3.695
H -2.310 -3.779 -2.153
P -3.648 -1.800 -1.894
H 2.003 -1.989 0.662
C 2.354 1.637 2.927
C -1.880 0.371 -2.493
H 2.924 3.015 1.419
C -3.292 -0.122 -2.607
C -3.161 -1.550 -0.157
O -0.175 -2.089 -0.751
N 1.681 0.348 3.082
H 1.653 2.402 3.265
H -3.975 0.576 -2.126
H 1.563 0.154 4.064
C -2.022 -1.464 0.594
N 0.858 2.062 -1.808
H 3.096 -0.067 -0.259
C 1.679 -1.019 1.043
H -1.362 -2.370 -2.656
C 1.864 2.404 -0.797
H 3.248 1.712 3.558
H 3.737 1.480 1.275
H 2.128 -1.678 3.022
H -0.134 -0.546 2.005
C 2.036 0.035 -0.003
C -0.571 -1.577 0.285
C -4.172 -1.306 0.823
H 1.465 -0.223 -0.896
H 0.752 1.563 0.803
O -1.668 1.077 -1.381
C 2.767 1.936 1.487
C 2.308 -0.789 2.417
H 3.393 -0.680 2.310
H 1.123 1.248 -2.351
C 1.772 1.482 0.414
H -0.741 1.447 -1.432
H -5.239 -1.286 0.670
H 0.758 2.815 -2.476
H -3.543 -0.199 -3.665
O -2.321 -1.196 1.881

Rotational constants (GHz): 0.375, 0.180, 0.146

**C[P@](CC(=O)c1cncnn1)OB(O)c1c[nH]nc1NO, C9H12BN6O4P**

33
C[P@](CC(=O)c1cncnn1)OB(O)c1c[nH]nc1NO C9H12BN6O4P
N -0.277 1.618 -0.990
N 2.986 -0.943 -2.507
B -1.433 0.762 1.848
H -0.358 -3.627 0.042
H 1.064 -1.300 2.883
H 1.447 -1.172 1.155
C -1.959 3.355 1.607
H -2.462 3.622 2.521
N 1.789 -2.914 -0.988
N -1.729 4.273 0.656
H -1.963 -2.907 -0.280
H -0.563 2.992 -2.298
C 3.617 -2.009 -1.997
P -0.870 -1.870 1.596
C -1.464 2.141 1.159
H -1.953 5.249 0.668
H -0.837 0.793 -1.183
N -1.093 3.758 -0.427
O 0.028 2.226 -2.234
O -1.088 -1.127 -1.842
O -1.123 -0.317 1.069
C -0.916 -2.698 -0.070
C 1.091 -1.894 -1.470
H -1.819 1.359 3.671
C -0.936 2.481 -0.122
H 1.122 -0.046 -2.611
O -1.661 0.555 3.179
C 0.927 -1.765 1.907
H 4.675 -2.099 -2.198
C 1.693 -0.886 -2.238
H 1.353 -2.767 1.936
N 3.092 -2.982 -1.259
C -0.379 -1.861 -1.181

Rotational constants (GHz): 0.432, 0.214, 0.164

**C[P@](CC(=O)c1onc2c1CSCN2)[C@H](O)C(=O)CO, C11H15N2O5PS**

35
C[P@](CC(=O)c1onc2c1CSCN2)[C@H](O)C(=O)CO C11H15N2O5PS
O 2.510 0.333 -0.676
C 1.756 4.353 1.225
O -2.947 -3.761 -1.170
N 3.184 1.184 0.209
C 2.344 2.168 0.446
C -2.533 -2.251 0.731
H 0.115 -1.693 -2.871
H 1.904 -2.282 0.706
H -2.204 -1.254 -1.133
H -4.205 -3.484 0.386
C -0.050 2.946 -0.213
H -2.021 -3.985 -1.310
C 1.298 0.860 -0.940
O -2.705 -1.908 1.883
C 0.589 -1.366 -1.947
H 3.575 3.337 1.539
H 1.921 4.908 0.297
O -0.569 0.683 -2.319
C -1.687 -1.391 -0.178
H 1.651 -1.611 -1.974
N 2.603 3.180 1.331
H -1.729 -0.263 1.351
H 0.488 -2.482 1.742
C 0.369 0.110 -1.802
H 1.956 5.009 2.068
H -2.743 -4.358 0.819
H -0.977 2.375 -0.207
H -0.070 3.617 -1.070
H 0.879 -0.881 1.086
C 0.882 -1.948 0.877
S 0.009 3.911 1.323
P -0.136 -2.389 -0.574
C -3.133 -3.541 0.206
O -1.444 -0.153 0.430
C 1.119 2.026 -0.271

Rotational constants (GHz): 0.543, 0.175, 0.157

**C[P@](CC(C)(C)C)[C@]1(C)CCCC[C@@H]1S, C13H27PS**

42
C[P@](CC(C)(C)C)[C@]1(C)CCCC[C@@H]1S C13H27PS
C -2.506 -2.224 0.397
H -0.515 -0.743 1.457
C 1.142 0.532 -0.443
C 3.316 -0.774 -0.116
C -1.272 2.085 -0.795
H -3.831 0.930 0.875
H 3.589 1.883 -1.039
C 1.781 -0.839 -0.103
H -1.705 -2.818 0.841
C -2.623 -0.865 1.082
H -3.439 -2.780 0.498
H -1.345 0.798 1.618
H 1.402 0.407 -2.578
H -2.293 -2.110 -0.666
C 3.868 -0.220 -1.425
C -3.740 -0.059 0.423
P -0.713 0.335 -0.700
H 0.065 -1.889 -1.438
H 2.520 1.620 0.859
H 3.595 1.469 -2.738
H -4.696 -0.572 0.538
H -3.905 -1.619 2.659
H 1.043 2.487 0.499
H 3.650 -0.921 -2.232
H -3.556 0.065 -0.645
H 3.647 -0.154 0.719
H 1.315 2.054 -1.968
H -1.049 2.659 0.104
H 4.953 -0.137 -1.357
C 1.449 1.498 0.707
H -0.822 2.575 -1.658
C 3.251 1.133 -1.759
C -2.963 -1.078 2.557
S 1.344 -2.226 -1.220
H 1.024 1.145 1.647
H 3.710 -1.775 0.068
H 1.463 -1.129 0.899
C 1.725 1.062 -1.765
H -2.350 2.084 -0.945
H -2.184 -1.657 3.055
C -1.284 -0.108 1.008
H -3.062 -0.124 3.077

Rotational constants (GHz): 0.825, 0.306, 0.267

**C[P@](CC(C)(C)C)[C@H]1C[C@](/C=N/O)(Cc2nnn[nH]2)N1, C12H23N6OP**

43
C[P@](CC(C)(C)C)[C@H]1C[C@](/C=N/O)(Cc2nnn[nH]2)N1 C12H23N6OP
C 0.435 1.400 1.962
C 1.309 -2.815 -3.145
O -1.124 4.488 3.069
N -0.914 -1.089 3.816
H 0.708 -0.400 -4.259
C 1.695 1.442 1.058
C 0.251 1.553 -1.941
H -0.600 3.195 1.173
H -0.703 -0.277 1.366
H -0.180 -1.644 -5.133
C -0.027 -1.269 -1.684
C 0.002 -2.037 -3.015
H 1.710 2.317 0.412
C 1.117 0.193 0.361
H 2.652 1.342 1.563
H 1.556 -0.725 0.768
H 0.147 -1.985 -0.874
N -0.206 0.512 0.966
H -1.095 -3.715 -2.184
C -0.278 2.708 2.090
H -0.677 1.601 -1.372
C 0.727 0.719 3.302
H 2.169 -2.145 -3.130
H 1.406 -0.114 3.124
C -0.140 -1.083 -4.199
H 1.213 1.423 3.977
H 1.418 -3.528 -2.326
H 0.026 1.512 -3.005
H -1.178 -3.600 -3.944
H -1.165 4.828 3.965
N -1.398 0.826 4.655
N -2.392 -0.006 5.004
H -1.424 1.812 4.855
C -0.498 0.155 3.925
N -2.091 -1.152 4.498
P 1.234 0.072 -1.476
H -1.021 -0.840 -1.518
H 1.327 -3.373 -4.082
H -1.055 -0.493 -4.120
N -0.482 3.252 3.223
C -1.168 -3.019 -3.021
H -2.120 -2.493 -2.940
H 0.836 2.455 -1.764

Rotational constants (GHz): 0.493, 0.155, 0.132

**C[P@](CC(C)(C)C)[C@H]1C[C@](/C=N\O)(Cc2nnn[nH]2)N1, C12H23N6OP**

43
C[P@](CC(C)(C)C)[C@H]1C[C@](/C=N\O)(Cc2nnn[nH]2)N1 C12H23N6OP
P -1.144 0.197 0.721
H 4.160 -1.104 0.856
N 3.643 -4.291 -1.360
H -2.237 -1.485 2.099
H 3.488 -2.103 2.144
C -3.566 2.126 -0.226
N 2.505 -4.637 -0.862
H -0.328 -1.813 -0.430
H 0.375 -1.516 2.299
C -1.359 3.160 -0.761
H -4.079 3.078 -0.366
H -3.244 3.189 -2.732
C -2.507 -0.947 1.189
C 0.110 -1.071 0.243
C -2.338 2.046 -1.129
H -0.743 0.684 -1.600
H -1.910 2.157 -3.253
H -2.302 -0.106 -1.400
H -3.412 -0.379 1.398
N 4.135 -3.186 -0.734
H -4.273 1.325 -0.453
H -0.483 3.133 -1.411
H 4.098 2.092 0.787
H 1.456 0.606 -0.421
O 3.600 1.272 0.756
C 3.313 -1.726 1.134
H 1.379 -3.723 0.632
C -2.769 2.218 -2.584
C 1.447 -0.462 -0.225
H -1.021 3.064 0.271
C 3.246 -2.866 0.183
H -2.715 -1.670 0.399
C 2.033 -0.886 1.146
N 0.810 -1.706 1.401
H -1.834 4.135 -0.876
H 1.903 -0.989 -1.060
H -3.287 2.052 0.827
H -3.481 1.445 -2.875
N 2.246 -3.756 0.117
C 2.185 0.253 2.116
H 1.639 0.225 3.052
C -1.654 0.677 -0.992
N 2.917 1.289 1.980

Rotational constants (GHz): 0.485, 0.168, 0.150